## Electron affinities of radicals (computed, isolated molecules, 298.15 K, from a machine-learned potential, ±0.5 kcal/mol)

radical: anion, electron affinity (kcal/mol)
CS(=O)[CH]N(C=O)CC1CCC1: CS(=O)[CH-]N(C=O)CC1CCC1, 46.3
[CH2]S(=O)CN(C=O)CC1CCC1: [CH2-]S(=O)CN(C=O)CC1CCC1, 50.6